Enthalpies of isomers of C11H17N, calculated (isolated molecules, 298.15 K, ±0.2 kcal/mol):

isomer	ΔH relative to the lowest isomer listed (kcal/mol)
C#CC/C=C/N[C@H](C=C)C(C)C	0.9
C#CC/C=C\N[C@H](C=C)C(C)C	0.0